Calculated positions (Å) and forces (eV/Å, ±0.009), a distorted molecule. Atoms in the order of the SMILES, hydrogens last

## CC=C=C[SiH3]

Energy above the relaxed shape: 1.974 eV

13
positions, forces
C 0.977 -1.706 -1.386 -0.175 -0.005 -0.016
C 0.111 -0.478 -1.410 0.136 -0.344 -0.598
C -0.556 -0.030 -0.377 4.035 -3.550 -7.478
C -0.874 0.540 0.617 -8.947 0.417 6.425
Si -0.361 1.666 1.803 1.784 2.200 1.807
H 0.617 -2.445 -2.101 0.029 -0.048 -0.001
H 0.980 -2.156 -0.396 0.016 -0.012 0.009
H 2.002 -1.457 -1.657 -0.006 0.032 -0.006
H 0.027 0.067 -2.345 -0.074 -0.076 0.000
H -2.193 0.102 0.868 3.162 1.282 -0.269
H 0.991 1.951 1.294 0.283 0.368 0.316
H -1.145 2.917 1.857 -0.119 -0.139 -0.092
H -0.273 1.130 3.176 -0.123 -0.124 -0.097